Conformers (computed, gas phase, atoms numbered as in the SMILES, hydrogens last, from a machine-learned potential, ±0.4 kJ/mol)

**[SiH3]/C=C/OCc1ccncc1**

conformer,shape,energy above the lowest (kJ/mol)
1,C2-C3-O4-C5 3°; C3-O4-C5-C6 -75°; O4-C5-C6-C7 -27°,0.0
2,C2-C3-O4-C5 -1°; C3-O4-C5-C6 -178°; O4-C5-C6-C7 9°,0.3
3,C2-C3-O4-C5 -175°; C3-O4-C5-C6 73°; O4-C5-C6-C7 20°,6.4
4,C2-C3-O4-C5 -170°; C3-O4-C5-C6 -167°; O4-C5-C6-C7 21°,9.7

**[SiH3]CO/C=C/C1CC1**

conformer,shape,energy above the lowest (kJ/mol)
1,Si1-C2-O3-C4 180°; C2-O3-C4-C5 1°; C4-C5-C6-C7 -101°,0.0
2,Si1-C2-O3-C4 80°; C2-O3-C4-C5 2°; C4-C5-C6-C7 -101°,6.1
3,Si1-C2-O3-C4 -81°; C2-O3-C4-C5 -1°; C4-C5-C6-C7 -30°,6.1
4,Si1-C2-O3-C4 180°; C2-O3-C4-C5 -166°; C4-C5-C6-C7 98°,8.7